# Bond lengths and angles, computed (isolated molecules, atoms numbered as in the SMILES, hydrogens last)

## C=C[C@H](Br)Cc1ccc(OC)cc1

| bond | length (Å) |
| --- | --- |
| C1=C2 | 1.331 |
| C2-C3 | 1.487 |
| C3-Br4 | 1.971 |
| C3-C5 | 1.527 |
| C5-C6 | 1.505 |
| C6:C7 | 1.398 |
| C7:C8 | 1.383 |
| C8:C9 | 1.396 |
| C9-O10 | 1.360 |
| O10-C11 | 1.414 |
| C9:C12 | 1.391 |
| C12:C13 | 1.395 |
| C13:C6 | 1.388 |

| angle | value (degrees) |
| --- | --- |
| C1-C2-C3 | 123.3 |
| C2-C3-Br4 | 108.1 |
| C2-C3-C5 | 113.8 |
| Br4-C3-C5 | 108.3 |
| C3-C5-C6 | 110.8 |
| C5-C6-C7 | 120.4 |
| C5-C6-C13 | 121.6 |
| C7-C6-C13 | 118.0 |
| C6-C7-C8 | 121.3 |
| C7-C8-C9 | 120.0 |
| C8-C9-O10 | 115.8 |
| C8-C9-C12 | 119.7 |
| O10-C9-C12 | 124.5 |
| C9-O10-C11 | 116.8 |

## C=CC[C@H](Br)CC#N

| bond | length (Å) |
| --- | --- |
| C1=C2 | 1.332 |
| C2-C3 | 1.497 |
| C3-C4 | 1.524 |
| C4-Br5 | 1.954 |
| C4-C6 | 1.527 |
| C6-C7 | 1.464 |
| C7#N8 | 1.156 |

| angle | value (degrees) |
| --- | --- |
| C1-C2-C3 | 123.4 |
| C2-C3-C4 | 113.9 |
| C3-C4-Br5 | 110.7 |
| C3-C4-C6 | 113.7 |
| Br5-C4-C6 | 107.4 |
| C4-C6-C7 | 110.4 |
| C6-C7-N8 | 177.9 |

## C=CC[C@H](Br)CC(=O)OC

| bond | length (Å) |
| --- | --- |
| C1=C2 | 1.333 |
| C2-C3 | 1.497 |
| C3-C4 | 1.525 |
| C4-Br5 | 1.963 |
| C4-C6 | 1.516 |
| C6-C7 | 1.508 |
| C7=O8 | 1.206 |
| C7-O9 | 1.339 |
| O9-C10 | 1.433 |

| angle | value (degrees) |
| --- | --- |
| C1-C2-C3 | 123.6 |
| C2-C3-C4 | 114.0 |
| C3-C4-Br5 | 109.9 |
| C3-C4-C6 | 114.4 |
| Br5-C4-C6 | 107.7 |
| C4-C6-C7 | 111.7 |
| C6-C7-O8 | 125.4 |
| C6-C7-O9 | 111.0 |
| O8-C7-O9 | 123.6 |
| C7-O9-C10 | 114.5 |

## C=CC[C@H](Br)CCC

| bond | length (Å) |
| --- | --- |
| C1=C2 | 1.332 |
| C2-C3 | 1.496 |
| C3-C4 | 1.522 |
| C4-Br5 | 1.967 |
| C4-C6 | 1.516 |
| C6-C7 | 1.521 |
| C7-C8 | 1.522 |

| angle | value (degrees) |
| --- | --- |
| C1-C2-C3 | 123.6 |
| C2-C3-C4 | 114.2 |
| C3-C4-Br5 | 109.2 |
| C3-C4-C6 | 112.6 |
| Br5-C4-C6 | 109.6 |
| C4-C6-C7 | 114.9 |
| C6-C7-C8 | 111.8 |